Computed reaction thermochemistry (gas phase, 298.15 K, ±0.6 kcal/mol)

| reaction | type | reaction enthalpy (kcal/mol) | Gibbs energy of reaction (kcal/mol) |
| --- | --- | --- | --- |
| [SiH3]C(=CCl)C1CC1 + Br = [SiH3]C(Br)(CCl)C1CC1 | addition of hydrogen bromide to the C=C bond | -14.1 | -2.9 |
| [SiH3]C(=CCl)C1CC1 + [H][H] = [SiH3]C(CCl)C1CC1 | hydrogenation of the C=C bond | -25.9 | -17.3 |
| [SiH3]C(=CCl)C1CC1 + [H][H] = CCCC([SiH3])=CCl | opening of the three-membered ring with hydrogen | -34.6 | -27.0 |
| [SiH3]C(=CCl)C1CC1 + C=CC=C = [SiH3]C1(C2CC2)CC=CCC1Cl | Diels-Alder reaction with 1,3-butadiene | -36.3 | -20.5 |
| C=CCC(=O)C1CC1 + Br = CC(Br)CC(=O)C1CC1 | addition of hydrogen bromide to the C=C bond | -20.2 | -9.0 |
| C=CCC(=O)C1CC1 + O = CC(O)CC(=O)C1CC1 | addition of water to the C=C bond | -15.8 | -3.8 |
| C=CCC(=O)C1CC1 + O = O=C(CCCO)C1CC1 | addition of water to the C=C bond | -10.4 | 1.5 |
| C=CCC(=O)C1CC1 + CO = C=CCC(O)(OC)C1CC1 | addition of methanol to the carbonyl group | -7.1 | 6.5 |
| CC#CC(=O)C1CC1 + NO = CC#CC(=NO)C1CC1 + O | oxime formation | -9.7 | -8.1 |
| CC#CC(=O)C1CC1 + [H][H] = CC#CC(=O)C(C)C | opening of the three-membered ring with hydrogen | -35.3 | -27.5 |
| CC#CC(=O)C1CC1 + C#N = CC#CC(O)(C#N)C1CC1 | addition of hydrogen cyanide to the carbonyl group | -5.1 | 6.0 |
| CC#CC(=O)C1CC1 + CN = CC#CC(=NC)C1CC1 + O | imine formation with methylamine | -3.3 | -2.2 |